**Molecules in contact (computed, isolated molecules, best geometry found, against the relaxed molecules far apart, ±0.4 kJ/mol)**

pair: energy gained on contact (kJ/mol)
- chlorobenzene, Clc1ccccc1 with dimethyl sulfone, CS(C)(=O)=O: 23.0
- nitromethane, C[N+](=O)[O-] with chlorine, ClCl: 12.2
- OC=O with glyoxal, O=CC=O: 34.6
- CC(C)(C)CN with acetic acid, CC(=O)O: 51.3
- NC(=O)C[SiH2]Br with toluene, Cc1ccccc1: 28.9
- CS[C@@H]1CO1 with thiophene, c1ccsc1: 18.6

23
Clc1ccccc1 and CS(C)(=O)=O, energy gained on contact 23.0 kJ/mol
Cl 2.35 -0.07 -2.14
C 1.96 -0.32 -0.47
C 1.14 -1.38 -0.12
C 0.82 -1.56 1.22
C 1.32 -0.70 2.19
C 2.14 0.36 1.82
C 2.46 0.56 0.48
H 0.74 -2.04 -0.88
H 0.16 -2.37 1.50
H 1.07 -0.85 3.23
H 2.53 1.03 2.57
H 3.10 1.38 0.18
C -1.56 0.42 -2.27
S -2.37 0.05 -0.75
C -1.55 1.08 0.42
O -3.73 0.49 -0.85
O -2.09 -1.32 -0.41
H -1.72 1.46 -2.51
H -2.02 -0.22 -3.01
H -0.50 0.19 -2.18
H -0.49 0.83 0.45
H -2.01 0.87 1.38
H -1.72 2.12 0.15

9
C[N+](=O)[O-] and ClCl, energy gained on contact 12.2 kJ/mol
C 0.50 1.01 0.18
N 0.44 0.42 -1.19
O -0.36 -0.48 -1.38
O 1.18 0.90 -2.03
H 0.25 0.23 0.89
H -0.25 1.80 0.21
H 1.49 1.42 0.32
Cl -1.35 -2.11 0.71
Cl -1.91 -3.19 2.29

11
OC=O and O=CC=O, energy gained on contact 34.6 kJ/mol
O 0.82 2.02 -1.08
C 1.07 2.31 0.19
O 0.83 1.59 1.12
H 0.42 1.13 -1.12
H 1.52 3.30 0.28
O -0.33 -0.54 -1.05
C -0.47 -1.04 0.05
C -1.09 -2.41 0.17
O -1.24 -2.93 1.25
H -0.16 -0.53 0.97
H -1.38 -2.89 -0.78